Enthalpies of homolysis (computed, gas phase, 298.15 K, ±0.017 eV)

NC(=O)NS:

bond: radicals formed, enthalpy of homolysis (eV)
N-H: [NH]C(=O)NS + [H], 4.846
C-N: [NH2] + O=[C]NS, 4.283
N-H: NC(=O)[N]S + [H], 3.695
C-N: N[C]=O + [NH]S, 3.410
S-H: NC(=O)N[S] + [H], 3.133
N-S: [NH]C(N)=O + [SH], 3.090

NC(=O)N[SiH3]:

N-H: NC(=O)[N][SiH3] + [H], 4.783
N-H: [NH]C(=O)N[SiH3] + [H], 4.729
N-Si: [NH]C(N)=O + [SiH3], 4.664
C-N: N[C]=O + [NH][SiH3], 4.480
C-N: [NH2] + O=[C]N[SiH3], 4.261
Si-H: NC(=O)N[SiH2] + [H], 4.021

NC(N)=O:

N-H: [NH]C(N)=O + [H], 4.708
C-N: [NH2] + N[C]=O, 4.203

NCNC(=O)NC(=O)O:

N-H: NCNC(=O)[N]C(=O)O + [H], 5.090
O-H: NCNC(=O)NC([O])=O + [H], 4.905
C-O: NCNC(=O)N[C]=O + [OH], 4.796
N-H: NC[N]C(=O)NC(=O)O + [H], 4.738
C-N: [NH]C(=O)NCN + O=[C]O, 4.615
C-N: NCN[C]=O + [NH]C(=O)O, 4.573
C-N: [NH]CN + O=[C]NC(=O)O, 4.482
N-H: [NH]CNC(=O)NC(=O)O + [H], 4.461
C-N: [CH2]N + [NH]C(=O)NC(=O)O, 4.090
C-H: N[CH]NC(=O)NC(=O)O + [H], 4.000
C-N: [NH2] + [CH2]NC(=O)NC(=O)O, 3.617